**Computed reaction energies (gas phase, 298.15 K, machine-learned potential, ±4 kJ/mol)**

reaction: type | heat of reaction (kJ/mol) | Gibbs energy of reaction (kJ/mol)
CN=C(Cc1ccc(N)cc1)C(C)C + ClCl ⇌ CN=C(Cc1ccc(N)c(Cl)c1)C(C)C + Cl: chlorination of the aromatic ring | -128 | -125
C=CCNC(=O)C(O)C[N+](=O)[O-] + Br ⇌ CC(Br)CNC(=O)C(O)C[N+](=O)[O-]: addition of hydrogen bromide to the C=C bond | -89 | -42
Cc1ccc(Cc2ccccc2)cc1 + O[N+](=O)[O-] ⇌ Cc1ccc(Cc2ccccc2)cc1[N+](=O)[O-] + O: nitration of the aromatic ring with nitric acid | -123 | -112
CC(=O)NCC(=O)Nc1cccc(OC(C)=O)c1 + ClCl ⇌ CC(=O)NCC(=O)Nc1cccc(OC(=O)CCl)c1 + Cl: chlorination of a saturated carbon | -96 | -91